## Computed conformers (gas phase, atoms numbered as in the SMILES, hydrogens last, from a machine-learned potential, ±0.004 eV)

### N#C/C=C\C=C/C(=O)O

conformer: shape, ΔE (eV)
1: C3-C4-C5-C6 180°; C5-C6-C7-O8 1°; C6-C7-O9-H14 180°, 0.000
2: C3-C4-C5-C6 -180°; C5-C6-C7-O8 180°; C6-C7-O9-H14 180°, 0.074
3: C3-C4-C5-C6 180°; C5-C6-C7-O8 0°; C6-C7-O9-H14 0°, 0.237
4: C3-C4-C5-C6 53°; C5-C6-C7-O8 21°; C6-C7-O9-H14 178°, 0.270
5: C3-C4-C5-C6 -53°; C5-C6-C7-O8 163°; C6-C7-O9-H14 178°, 0.314

14
N#C/C=C\C=C/C(=O)O conformer 1, 0.000 eV
N -1.9370 0.2594 3.5175
C -1.3954 0.8310 2.6671
C -0.7285 1.5420 1.6219
C -0.1968 0.9287 0.5470
C -0.2553 -0.5071 0.3590
C 0.2480 -1.1942 -0.6823
C 0.9557 -0.5929 -1.8307
O 1.1972 0.5758 -2.0099
O 1.3238 -1.5472 -2.7092
H -0.6686 2.6140 1.7346
H 0.2945 1.5225 -0.2076
H -0.7543 -1.0744 1.1360
H 0.1422 -2.2682 -0.7131
H 1.7744 -1.0894 -3.4302

14
N#C/C=C\C=C/C(=O)O conformer 2, 0.074 eV
N 0.5608 0.3653 3.9048
C 0.2176 0.8549 2.9121
C -0.2056 1.4613 1.6894
C -0.1940 0.8097 0.5103
C 0.2479 -0.5645 0.3842
C 0.3148 -1.3176 -0.7297
C -0.0329 -0.9661 -2.1199
O 0.0809 -1.7450 -3.0324
O -0.4881 0.2921 -2.3064
H -0.5409 2.4854 1.7535
H -0.5271 1.3341 -0.3700
H 0.5629 -1.0401 1.3062
H 0.6703 -2.3341 -0.6492
H -0.6665 0.3647 -3.2528

14
N#C/C=C\C=C/C(=O)O conformer 3, 0.237 eV
N 1.7838 -2.4345 2.5317
C 1.9152 -1.4834 1.8828
C 2.0727 -0.3097 1.0824
C 1.0838 0.1804 0.3101
C -0.2207 -0.4462 0.2322
C -1.2658 -0.0260 -0.5038
C -1.2680 1.1731 -1.3803
O -0.3444 1.9227 -1.5424
O -2.4327 1.3988 -2.0301
H 3.0358 0.1760 1.1253
H 1.2585 1.0706 -0.2731
H -0.3609 -1.3397 0.8296
H -2.1802 -0.6040 -0.4557
H -3.0772 0.7218 -1.8085

14
N#C/C=C\C=C/C(=O)O conformer 4, 0.270 eV
N -0.2397 0.7252 2.5379
C -0.5649 -0.1729 1.8824
C -0.9702 -1.2878 1.0871
C -1.1163 -1.2207 -0.2431
C -0.9419 -0.0253 -1.0720
C 0.1042 0.8087 -1.1198
C 1.3823 0.6209 -0.3943
O 1.8153 -0.4141 0.0404
O 2.0456 1.7892 -0.3067
H -1.1645 -2.2088 1.6159
H -1.4739 -2.1078 -0.7507
H -1.7788 0.1994 -1.7236
H 0.0516 1.6868 -1.7469
H 2.8512 1.6070 0.1934

### N#C/C=C\C=C\C(=O)O

1: C3-C4-C5-C6 -180°; C5-C6-C7-O8 -180°; C6-C7-O9-H14 -180°, 0.000
2: C3-C4-C5-C6 -180°; C5-C6-C7-O8 0°; C6-C7-O9-H14 -180°, 0.001
3: C3-C4-C5-C6 19°; C5-C6-C7-O8 1°; C6-C7-O9-H14 -180°, 0.124
4: C3-C4-C5-C6 180°; C5-C6-C7-O8 0°; C6-C7-O9-H14 0°, 0.258
5: C3-C4-C5-C6 -179°; C5-C6-C7-O8 164°; C6-C7-O9-H14 -6°, 0.262

14
N#C/C=C\C=C\C(=O)O conformer 1, 0.000 eV
N -3.1632 1.7423 -0.2406
C -2.4160 1.2581 -0.9822
C -1.4966 0.6625 -1.8991
C -0.3607 0.0661 -1.4925
C 0.0526 -0.0402 -0.1099
C 1.1976 -0.6456 0.2416
C 1.6593 -0.7763 1.6346
O 2.6898 -1.3181 1.9476
O 0.8165 -0.2294 2.5322
H -1.7569 0.7129 -2.9455
H 0.2888 -0.3643 -2.2437
H -0.5890 0.3841 0.6523
H 1.8610 -1.0799 -0.4931
H 1.2170 -0.3723 3.3984

14
N#C/C=C\C=C\C(=O)O conformer 2, 0.001 eV
N -2.1516 -2.9569 0.9719
C -1.4415 -2.6638 0.1044
C -0.5698 -2.3152 -0.9720
C 0.0750 -1.1351 -1.0276
C -0.0340 -0.0981 -0.0260
C 0.6294 1.0630 -0.1259
C 0.4886 2.0942 0.9218
O -0.1920 2.0026 1.9103
O 1.2315 3.1832 0.6370
H -0.4499 -3.0523 -1.7515
H 0.7186 -0.9449 -1.8768
H -0.6724 -0.2648 0.8342
H 1.2796 1.2828 -0.9611
H 1.0885 3.8054 1.3614

14
N#C/C=C\C=C\C(=O)O conformer 3, 0.124 eV
N -1.7718 -1.0888 2.2767
C -1.9591 -0.2759 1.4720
C -2.2235 0.7221 0.4878
C -1.3257 1.1636 -0.4123
C 0.0581 0.7459 -0.5929
C 0.6255 -0.3894 -0.1602
C 2.0540 -0.6291 -0.4631
O 2.7837 0.1244 -1.0561
O 2.4591 -1.8219 0.0114
H -3.2193 1.1394 0.5026
H -1.6641 1.9494 -1.0746
H 0.6899 1.4185 -1.1604
H 0.1006 -1.1547 0.3902
H 3.3927 -1.9035 -0.2210

14
N#C/C=C\C=C\C(=O)O conformer 4, 0.258 eV
N -2.0822 -3.1702 -0.1711
C -1.6280 -2.4590 0.6227
C -1.0743 -1.5924 1.6135
C -0.3506 -0.5017 1.3000
C -0.0520 -0.0841 -0.0514
C 0.6724 1.0117 -0.3214
C 0.9495 1.3962 -1.7299
O 0.5674 0.7781 -2.6817
O 1.6822 2.5221 -1.8950
H -1.2643 -1.8560 2.6431
H 0.0344 0.1037 2.1105
H -0.4249 -0.6750 -0.8803
H 1.0601 1.6272 0.4825
H 1.9103 2.8994 -1.0416

### O=C(Oc1nc(F)oc1S)c1nnon1

1: O1-C2-O3-C4 2°; C2-O3-C4-N5 -118°; O8-C9-S10-H16 94°; O1-C2-C11-N12 1°, 0.000
2: O1-C2-O3-C4 2°; C2-O3-C4-N5 -118°; O8-C9-S10-H16 96°; O1-C2-C11-N12 178°, 0.015
3: O1-C2-O3-C4 1°; C2-O3-C4-N5 101°; O8-C9-S10-H16 83°; O1-C2-C11-N12 -2°, 0.025
4: O1-C2-O3-C4 3°; C2-O3-C4-N5 85°; O8-C9-S10-H16 84°; O1-C2-C11-N12 -1°, 0.027
5: O1-C2-O3-C4 -156°; C2-O3-C4-N5 41°; O8-C9-S10-H16 87°; O1-C2-C11-N12 -147°, 0.205

16
O=C(Oc1nc(F)oc1S)c1nnon1 conformer 1, 0.000 eV
O 0.5783 1.2776 -0.8237
C -0.0776 0.2942 -0.9758
O -0.1955 -0.7350 -0.1021
C 0.4733 -0.6067 1.0786
N 1.4644 -1.5062 1.4031
C 1.8156 -1.0864 2.5633
F 2.7287 -1.6010 3.3237
O 1.1938 -0.0247 3.0569
C 0.2777 0.3077 2.0546
S -0.8039 1.6337 2.2528
C -0.8984 0.0281 -2.1799
N -0.9558 0.9048 -3.2426
N -1.7271 0.4107 -4.0910
O -2.1935 -0.8225 -3.5800
N -1.6439 -1.0195 -2.3744
H -0.0361 2.5455 1.6365

16
O=C(Oc1nc(F)oc1S)c1nnon1 conformer 2, 0.015 eV
O 0.7711 -1.4057 0.4261
C 0.9288 -0.4146 -0.2170
O -0.0270 0.4884 -0.5462
C -1.2799 0.2473 -0.0663
N -2.3187 0.0391 -0.9460
C -3.3053 -0.1101 -0.1398
F -4.5395 -0.3260 -0.4664
O -3.0641 -0.0341 1.1616
C -1.6890 0.2108 1.2213
S -0.8968 0.4159 2.7374
C 2.2296 0.0175 -0.7828
N 2.4329 1.1386 -1.5597
N 3.6478 1.1765 -1.8480
O 4.2643 0.0555 -1.2474
N 3.3330 -0.6434 -0.5887
H -0.4871 -0.8557 2.8618

16
O=C(Oc1nc(F)oc1S)c1nnon1 conformer 3, 0.025 eV
O 0.9860 1.5139 -0.0124
C 1.0479 0.3599 -0.2989
O 0.0001 -0.4987 -0.3807
C -1.2245 0.0406 -0.1194
N -2.0735 0.3771 -1.1515
C -3.1020 0.7908 -0.5072
F -4.2122 1.2168 -1.0196
O -3.0531 0.7810 0.8185
C -1.7831 0.2659 1.0899
S -1.1850 0.1829 2.7036
C 2.3088 -0.3508 -0.6144
N 3.5318 0.2862 -0.6334
N 4.3927 -0.5707 -0.9214
O 3.7272 -1.8060 -1.0969
N 2.4165 -1.6163 -0.8933
H -1.7777 -0.9725 3.0371

16
O=C(Oc1nc(F)oc1S)c1nnon1 conformer 4, 0.027 eV
O -1.3335 -0.6677 -1.1022
C -0.9313 0.3489 -0.6314
O 0.2439 0.5067 0.0294
C 1.0242 -0.6099 0.0885
N 1.8786 -0.9325 -0.9439
C 2.4475 -1.9838 -0.4811
F 3.3631 -2.6866 -1.0680
O 2.0871 -2.4097 0.7226
C 1.1228 -1.4787 1.1184
S 0.2518 -1.6821 2.5914
C -1.6661 1.6344 -0.6767
N -2.8884 1.7645 -1.3021
N -3.2509 2.9514 -1.1663
O -2.2473 3.6258 -0.4329
N -1.2699 2.7543 -0.1479
H 1.1683 -1.1351 3.4023

### C=C/C=C/C#CC

1: C1-C2-C3-C4 180°, 0.000
2: C1-C2-C3-C4 31°, 0.137

15
C=C/C=C/C#CC conformer 1, 0.000 eV
C -2.2782 -2.8280 -0.3669
C -1.3888 -1.9989 -0.9288
C -0.7228 -0.9326 -0.2101
C 0.1701 -0.1063 -0.7874
C 0.8357 0.9444 -0.0991
C 1.4136 1.8455 0.4641
C 2.1038 2.9294 1.1542
H -2.5454 -2.7343 0.6772
H -2.7532 -3.6125 -0.9361
H -1.1371 -2.1137 -1.9772
H -0.9625 -0.8058 0.8391
H 0.4079 -0.2356 -1.8373
H 3.1785 2.8670 0.9933
H 1.7622 3.8969 0.7900
H 1.9163 2.8844 2.2251

15
C=C/C=C/C#CC conformer 2, 0.137 eV
C -2.1496 0.6241 2.5364
C -2.3232 -0.0416 1.3893
C -1.3385 -0.1247 0.3122
C -0.0077 -0.0957 0.5050
C 0.9424 -0.1461 -0.5523
C 1.7744 -0.1889 -1.4291
C 2.7683 -0.2438 -2.4949
H -1.2498 1.1927 2.7284
H -2.9142 0.6277 3.2985
H -3.2658 -0.5476 1.2178
H -1.7139 -0.2354 -0.6976
H 0.3827 -0.0454 1.5146
H 3.3274 -1.1771 -2.4529
H 3.4759 0.5785 -2.4045
H 2.2915 -0.1767 -3.4708

### C=C/C=C\C#CC

1: C1-C2-C3-C4 180°, 0.000
2: C1-C2-C3-C4 -8°, 0.147

15
C=C/C=C\C#CC conformer 1, 0.000 eV
C -0.6252 2.2981 -2.0568
C -0.4638 1.2886 -1.1912
C -1.5284 0.3701 -0.8440
C -1.4004 -0.6573 0.0198
C -0.1975 -0.9794 0.7090
C 0.8085 -1.2804 1.3093
C 2.0222 -1.6400 2.0337
H 0.1854 2.9687 -2.2989
H -1.5775 2.4706 -2.5408
H 0.4959 1.1288 -0.7151
H -2.4904 0.5271 -1.3164
H -2.2554 -1.2907 0.2149
H 2.1926 -0.9552 2.8627
H 2.8898 -1.6009 1.3776
H 1.9442 -2.6480 2.4363

15
C=C/C=C\C#CC conformer 2, 0.147 eV
C 0.1251 0.1197 -2.0631
C -0.9140 0.9475 -1.8825
C -1.4549 1.4387 -0.6204
C -1.1394 1.0779 0.6414
C -0.1810 0.1053 1.0324
C 0.6213 -0.7121 1.4232
C 1.5945 -1.7053 1.8623
H 0.4212 -0.1605 -3.0636
H 0.6913 -0.2815 -1.2376
H -1.4238 1.3165 -2.7644
H -2.2260 2.1926 -0.7140
H -1.6666 1.5669 1.4505
H 2.3251 -1.9031 1.0796
H 1.1002 -2.6432 2.1099
H 2.1270 -1.3594 2.7462

### NC[C@@H](Br)c1ccccc1

1: H11-N1-C2-C3 -62°; N1-C2-C3-Br4 176°; C2-C3-C5-C6 -57°, 0.000
2: H11-N1-C2-C3 -59°; N1-C2-C3-Br4 60°; C2-C3-C5-C6 116°, 0.003
3: H11-N1-C2-C3 -178°; N1-C2-C3-Br4 -58°; C2-C3-C5-C6 142°, 0.078
4: H11-N1-C2-C3 66°; N1-C2-C3-Br4 -62°; C2-C3-C5-C6 -168°, 0.092
5: H11-N1-C2-C3 -166°; N1-C2-C3-Br4 64°; C2-C3-C5-C6 125°, 0.124